Calculated positions (Å) and forces (eV/Å, ±0.009), a distorted molecule. Atoms in the order of the SMILES, hydrogens last

CC(=O)C(=O)C(=O)CC#N:

Energy above the relaxed shape: 3.000 eV

atom x y z Fx Fy Fz
C1 -1.517 -1.559 -1.169 5.181 2.653 -0.385
C2 -1.074 -0.279 -0.377 3.129 -0.414 -5.140
O3 -1.537 0.426 0.421 -2.972 1.222 3.391
C4 0.300 0.505 -0.935 0.114 -5.195 -4.097
O5 0.856 0.123 -2.054 -2.149 2.690 5.326
C6 0.780 1.532 0.097 1.209 -0.798 -3.818
O7 1.226 2.527 -0.399 0.082 1.460 0.691
C8 0.984 1.092 1.452 1.745 -0.027 4.577
C9 1.223 -0.313 1.736 -2.828 19.396 -0.947
N10 1.349 -1.341 1.676 2.602 -20.384 -0.492
H11 -1.337 -1.318 -2.274 -0.469 -0.360 1.628
H12 -2.441 -1.879 -0.915 -2.692 -1.184 0.723
H13 -0.635 -2.192 -0.855 -1.270 -0.159 -0.502
H14 1.876 1.549 1.982 -1.050 0.383 -1.100
H15 0.140 1.296 2.081 -0.631 0.718 0.144